Calculated conformers (gas phase, atoms numbered as in the SMILES, hydrogens last, from a machine-learned potential, ±0.004 eV):

Clc1ccc(C[SiH2]c2ccco2)cc1:

conformer: shape, relative energy (eV)
- 1: C4-C5-C6-Si7 -95°; C5-C6-Si7-C8 -59°; C6-Si7-C8-C9 116°, 0.000
- 2: C4-C5-C6-Si7 -99°; C5-C6-Si7-C8 -59°; C6-Si7-C8-C9 119°, 0.002
- 3: C4-C5-C6-Si7 -88°; C5-C6-Si7-C8 -55°; C6-Si7-C8-C9 -100°, 0.033
- 4: C4-C5-C6-Si7 -94°; C5-C6-Si7-C8 -55°; C6-Si7-C8-C9 -92°, 0.034
- 5: C4-C5-C6-Si7 -91°; C5-C6-Si7-C8 180°; C6-Si7-C8-C9 117°, 0.042

O=C(O)OB(O)n1cnnc1Cl:

- 1: O1-C2-O3-H13 0°; O1-C2-O4-B5 -1°; C2-O4-B5-O6 0°; O4-B5-O6-H14 0°; O4-B5-N7-C8 179°; hydrogen bond O6-H···O1 1.89 Å, 0.000
- 2: O1-C2-O3-H13 -180°; O1-C2-O4-B5 1°; C2-O4-B5-O6 0°; O4-B5-O6-H14 0°; O4-B5-N7-C8 -179°; hydrogen bond O6-H···O1 1.89 Å, 0.039
- 3: O1-C2-O3-H13 0°; O1-C2-O4-B5 -179°; C2-O4-B5-O6 1°; O4-B5-O6-H14 -1°; O4-B5-N7-C8 180°, 0.233
- 4: O1-C2-O3-H13 -1°; O1-C2-O4-B5 16°; C2-O4-B5-O6 -132°; O4-B5-O6-H14 7°; O4-B5-N7-C8 -165°, 0.241
- 5: O1-C2-O3-H13 -179°; O1-C2-O4-B5 -180°; C2-O4-B5-O6 -1°; O4-B5-O6-H14 180°; O4-B5-N7-C8 0°; hydrogen bond O3-H···O6 1.81 Å, 0.272

COC[C@H](Cl)Cc1ccc(Cl)cc1:

- 1: C1-O2-C3-C4 -179°; O2-C3-C4-Cl5 -178°; C3-C4-C6-C7 54°; C4-C6-C7-C8 -91°, 0.000
- 2: C1-O2-C3-C4 -176°; O2-C3-C4-Cl5 71°; C3-C4-C6-C7 -60°; C4-C6-C7-C8 -80°, 0.031
- 3: C1-O2-C3-C4 -180°; O2-C3-C4-Cl5 -175°; C3-C4-C6-C7 -172°; C4-C6-C7-C8 -99°, 0.031
- 4: C1-O2-C3-C4 80°; O2-C3-C4-Cl5 179°; C3-C4-C6-C7 56°; C4-C6-C7-C8 91°, 0.055

C=CC/C=C/C(=O)CCC(=O)O:

- 1: C1-C2-C3-C4 -12°; C2-C3-C4-C5 117°; C4-C5-C6-O7 179°; C5-C6-C8-C9 172°; C6-C8-C9-C10 -68°, 0.000
- 2: C1-C2-C3-C4 117°; C2-C3-C4-C5 -9°; C4-C5-C6-O7 -180°; C5-C6-C8-C9 -174°; C6-C8-C9-C10 69°, 0.004
- 3: C1-C2-C3-C4 -116°; C2-C3-C4-C5 8°; C4-C5-C6-O7 180°; C5-C6-C8-C9 -179°; C6-C8-C9-C10 179°, 0.025
- 4: C1-C2-C3-C4 -116°; C2-C3-C4-C5 9°; C4-C5-C6-O7 1°; C5-C6-C8-C9 178°; C6-C8-C9-C10 179°, 0.030
- 5: C1-C2-C3-C4 -116°; C2-C3-C4-C5 -116°; C4-C5-C6-O7 1°; C5-C6-C8-C9 180°; C6-C8-C9-C10 180°, 0.041

C=CC/C=C\C(=O)CCC(=O)O:

- 1: C1-C2-C3-C4 14°; C2-C3-C4-C5 -126°; C4-C5-C6-O7 -14°; C5-C6-C8-C9 177°; C6-C8-C9-C10 -68°, 0.000
- 2: C1-C2-C3-C4 -113°; C2-C3-C4-C5 -91°; C4-C5-C6-O7 17°; C5-C6-C8-C9 178°; C6-C8-C9-C10 177°, 0.004
- 3: C1-C2-C3-C4 -115°; C2-C3-C4-C5 -94°; C4-C5-C6-O7 20°; C5-C6-C8-C9 179°; C6-C8-C9-C10 178°, 0.005
- 4: C1-C2-C3-C4 14°; C2-C3-C4-C5 -125°; C4-C5-C6-O7 -14°; C5-C6-C8-C9 -179°; C6-C8-C9-C10 -180°, 0.030

NS(=O)(=O)[C@]12CCC[C@H]1C[C@H]2B(O)O:

- 1: H15-N1-S2-O3 112°; N1-S2-C5-C6 -70°; C10-C11-B12-O13 167°; C11-B12-O13-H27 -2°; C11-B12-O14-H28 -179°, 0.000
- 2: H15-N1-S2-O3 134°; N1-S2-C5-C6 53°; C10-C11-B12-O13 165°; C11-B12-O13-H27 -1°; C11-B12-O14-H28 -1°; hydrogen bond O13-H···O4 2.13 Å, 0.094
- 3: H15-N1-S2-O3 -171°; N1-S2-C5-C6 -64°; C10-C11-B12-O13 -3°; C11-B12-O13-H27 -179°; C11-B12-O14-H28 -180°, 0.222
- 4: H15-N1-S2-O3 -42°; N1-S2-C5-C6 -70°; C10-C11-B12-O13 -3°; C11-B12-O13-H27 -180°; C11-B12-O14-H28 -180°, 0.314